Distorted molecules, calculated positions (pm) and forces (nN, ±0.014). Atoms in the order of the SMILES, hydrogens last

# C#Cc1cc(Br)[nH]n1

Energy above the relaxed shape: 74 zJ

11
positions, forces
C 296.8 57.4 60.4 0.110 0.025 0.024
C 183.5 27.1 32.5 -0.056 0.098 0.048
C 48.4 -5.0 1.5 1.297 1.238 0.842
C -67.0 69.9 34.9 0.803 0.973 0.645
C -170.0 -3.9 -17.7 -0.467 3.519 2.012
Br -353.4 24.5 -17.9 0.211 -0.218 -0.105
N -110.9 -105.3 -71.7 -6.294 -10.839 -6.907
N 17.9 -116.1 -66.4 1.965 1.282 0.932
H 397.0 82.9 84.3 -0.010 -0.005 -0.002
H -73.0 162.6 88.6 0.112 0.025 0.025
H -164.2 -186.6 -124.1 2.328 3.903 2.485

# O=C(O)CCc1cccc(C2CC2)c1

Energy above the relaxed shape: 115 zJ

28
positions, forces
O -148.5 -443.3 17.7 3.042 1.833 2.861
C -63.5 -390.5 91.8 -3.005 -2.705 -3.210
O 18.7 -463.9 169.5 -0.840 -1.311 -0.447
C -37.6 -244.7 102.5 -0.472 -0.433 2.759
C -125.6 -159.5 18.1 -3.989 -2.160 -1.177
C -104.5 -16.5 34.0 2.359 5.512 0.449
C -168.5 64.3 133.7 -0.950 -5.373 -1.482
C -140.5 195.1 149.6 1.905 0.821 -1.442
C -40.8 249.9 67.2 -1.738 7.473 3.186
C 25.4 183.3 -29.6 1.604 0.211 -0.806
C 129.7 251.5 -110.4 -0.062 1.050 -0.216
C 253.9 178.0 -154.5 2.512 3.198 0.339
C 150.0 211.1 -254.5 -0.452 0.221 -0.817
C -5.6 50.5 -43.9 -1.649 -3.683 0.495
H -8.0 -557.8 153.9 0.485 1.574 0.256
H -51.6 -221.5 210.4 0.388 0.112 -0.868
H 65.7 -230.3 80.7 1.408 0.435 -0.149
H -113.5 -190.0 -86.4 0.067 0.253 0.132
H -234.3 -184.6 40.9 1.970 0.378 -0.262
H -244.4 11.5 191.3 0.056 0.592 0.237
H -192.7 252.3 221.8 -0.369 0.927 0.757
H -23.8 366.7 81.2 -0.177 -4.133 -0.599
H 143.0 359.4 -89.7 -0.315 -1.357 -0.086
H 265.2 79.8 -119.6 0.080 -1.933 0.376
H 350.3 237.4 -153.6 -2.125 -1.288 -0.149
H 169.5 291.8 -325.1 -0.077 -0.618 0.254
H 88.9 128.9 -291.4 0.174 0.494 0.057
H 47.3 -10.4 -115.5 0.166 -0.089 -0.445